## Calculated conformers (isolated molecules, atoms numbered as in the SMILES, hydrogens last, ±0.4 kJ/mol)

### CC(C)C=C=CCc1ccc([N+](=O)[O-])cc1

conformer: shape | ΔE (kJ/mol)
1: C1-C2-C4-C5 118°; C5-C6-C7-C8 5°; C6-C7-C8-C9 -82°; C10-C11-N12-O13 179° | 0.00
2: C1-C2-C4-C5 114°; C5-C6-C7-C8 7°; C6-C7-C8-C9 91°; C10-C11-N12-O13 -180° | 1.86
3: C1-C2-C4-C5 -4°; C5-C6-C7-C8 -119°; C6-C7-C8-C9 85°; C10-C11-N12-O13 -179° | 5.54
4: C1-C2-C4-C5 -118°; C5-C6-C7-C8 113°; C6-C7-C8-C9 -85°; C10-C11-N12-O13 179° | 7.13
5: C1-C2-C4-C5 -8°; C5-C6-C7-C8 71°; C6-C7-C8-C9 83°; C10-C11-N12-O13 -180° | 7.68

### C=CO[C@@H](/C=C/Cl)c1ccc(N)cc1

1: C1-C2-O3-C4 3°; C2-O3-C4-C5 162°; O3-C4-C5-C6 128°; O3-C4-C8-C9 146°; C10-C11-N12-H23 -156° | 0.00
2: C1-C2-O3-C4 3°; C2-O3-C4-C5 165°; O3-C4-C5-C6 0°; O3-C4-C8-C9 142°; C10-C11-N12-H23 -156° | 1.35
3: C1-C2-O3-C4 169°; C2-O3-C4-C5 168°; O3-C4-C5-C6 130°; O3-C4-C8-C9 144°; C10-C11-N12-H23 -157° | 4.94
4: C1-C2-O3-C4 0°; C2-O3-C4-C5 78°; O3-C4-C5-C6 130°; O3-C4-C8-C9 141°; C10-C11-N12-H23 -26° | 5.02
5: C1-C2-O3-C4 1°; C2-O3-C4-C5 78°; O3-C4-C5-C6 -129°; O3-C4-C8-C9 146°; C10-C11-N12-H23 -26° | 6.13

### C=CO[C@@H](/C=C\Cl)c1ccc(N)cc1

1: C1-C2-O3-C4 4°; C2-O3-C4-C5 165°; O3-C4-C5-C6 -138°; O3-C4-C8-C9 152°; C10-C11-N12-H23 -26° | 0.00
2: C1-C2-O3-C4 0°; C2-O3-C4-C5 75°; O3-C4-C5-C6 -137°; O3-C4-C8-C9 150°; C10-C11-N12-H23 157° | 0.13
3: C1-C2-O3-C4 175°; C2-O3-C4-C5 172°; O3-C4-C5-C6 -137°; O3-C4-C8-C9 148°; C10-C11-N12-H23 -156° | 5.14
4: C1-C2-O3-C4 177°; C2-O3-C4-C5 172°; O3-C4-C5-C6 -138°; O3-C4-C8-C9 151°; C10-C11-N12-H23 157° | 5.15
5: C1-C2-O3-C4 -170°; C2-O3-C4-C5 70°; O3-C4-C5-C6 -125°; O3-C4-C8-C9 152°; C10-C11-N12-H23 -27° | 6.33

### Oc1cc([SiH3])ccn1

conformer: shape; ΔE (kJ/mol)
1: H9-O1-C2-C3 180°; 0.00
2: H9-O1-C2-C3 0°; 20.07

### CN(C)[C@@H]1C[C@@H](N)[C@H]2CCCC[C@@H](C=O)[C@H]21

conformer: shape | ΔE (kJ/mol)
1: C1-N2-C4-C5 48°; C5-C6-N7-H27 -64°; C12-C13-C14-O15 -19° | 0.00
2: C1-N2-C4-C5 -69°; C5-C6-N7-H27 -69°; C12-C13-C14-O15 -166° | 0.08
3: C1-N2-C4-C5 -69°; C5-C6-N7-H27 -56°; C12-C13-C14-O15 -166° | 0.37
4: C1-N2-C4-C5 46°; C5-C6-N7-H27 60°; C12-C13-C14-O15 -8° | 4.68
5: C1-N2-C4-C5 -57°; C5-C6-N7-H27 44°; C12-C13-C14-O15 127° | 6.18

### CN(C)[C@@H]1C[C@@H](N)[C@H]2CCCC[C@H](C=O)[C@@H]21

1: C1-N2-C4-C5 -36°; C5-C6-N7-H27 -64°; C12-C13-C14-O15 -67° | 0.00
2: C1-N2-C4-C5 -37°; C5-C6-N7-H27 55°; C12-C13-C14-O15 -67° | 7.20
3: C1-N2-C4-C5 -37°; C5-C6-N7-H27 65°; C12-C13-C14-O15 -102° | 15.45
4: C1-N2-C4-C5 -159°; C5-C6-N7-H27 55°; C12-C13-C14-O15 -111° | 16.64